**Conformers, calculated (isolated molecules, atoms numbered as in the SMILES, hydrogens last, ±0.1 kcal/mol)**

O=C=C(CCl)C1CC1

conformer	shape	energy above the lowest (kcal/mol)
1	C2-C3-C4-Cl5 -108°; C2-C3-C6-C7 -37°	0.00
2	C2-C3-C4-Cl5 106°; C2-C3-C6-C7 -29°	0.36

C#CCN(C(=O)O)S(C)(=O)=O

conformer	shape	energy above the lowest (kcal/mol)
1	C2-C3-N4-C5 -82°; C3-N4-C5-O6 -1°; N4-C5-O7-H15 8°; C3-N4-S8-C9 -86°; hydrogen bond O7-H···O11 1.74 Å	0.00
2	C2-C3-N4-C5 -75°; C3-N4-C5-O6 162°; N4-C5-O7-H15 179°; C3-N4-S8-C9 -102°	1.39
3	C2-C3-N4-C5 -85°; C3-N4-C5-O6 -12°; N4-C5-O7-H15 178°; C3-N4-S8-C9 -100°	1.42
4	C2-C3-N4-C5 78°; C3-N4-C5-O6 -177°; N4-C5-O7-H15 179°; C3-N4-S8-C9 -132°	2.50
5	C2-C3-N4-C5 81°; C3-N4-C5-O6 3°; N4-C5-O7-H15 178°; C3-N4-S8-C9 -125°	2.92

CC(=O)Oc1coc(Br)n1

conformer	shape	energy above the lowest (kcal/mol)
1	C1-C2-O4-C5 -180°; C2-O4-C5-C6 -1°	0.00
2	C1-C2-O4-C5 -173°; C2-O4-C5-C6 -105°	2.25
3	C1-C2-O4-C5 6°; C2-O4-C5-C6 -120°	5.33

COc1ccc(CSC(=O)C[Si](C)(C)C)cc1

conformer	shape	energy above the lowest (kcal/mol)
1	C1-O2-C3-C4 180°; C5-C6-C7-S8 -77°; C6-C7-S8-C9 -78°; C7-S8-C9-O10 -14°; S8-C9-C11-Si12 -101°	0.00
2	C1-O2-C3-C4 178°; C5-C6-C7-S8 -77°; C6-C7-S8-C9 -78°; C7-S8-C9-O10 -14°; S8-C9-C11-Si12 -99°	0.02
3	C1-O2-C3-C4 1°; C5-C6-C7-S8 -78°; C6-C7-S8-C9 -78°; C7-S8-C9-O10 -15°; S8-C9-C11-Si12 -100°	0.20
4	C1-O2-C3-C4 179°; C5-C6-C7-S8 -72°; C6-C7-S8-C9 -76°; C7-S8-C9-O10 -14°; S8-C9-C11-Si12 -94°	0.22
5	C1-O2-C3-C4 -1°; C5-C6-C7-S8 -100°; C6-C7-S8-C9 -175°; C7-S8-C9-O10 -2°; S8-C9-C11-Si12 -98°	2.42